Computed bond lengths and angles (gas phase, atoms numbered as in the SMILES, hydrogens last):

CC(=O)C[C@@H]1CC[C@@H](Br)CC1:

bond	length (Å)
C1-C2	1.507
C2=O3	1.211
C2-C4	1.515
C4-C5	1.519
C5-C6	1.527
C6-C7	1.528
C7-C8	1.515
C8-Br9	1.958
C8-C10	1.516
C10-C11	1.528
C11-C5	1.527
C1-H12	1.085
C1-H13	1.090
C1-H14	1.091
C4-H15	1.096
C4-H16	1.095
C5-H17	1.094
C6-H18	1.090
C6-H19	1.096
C7-H20	1.092
C7-H21	1.089
C8-H22	1.089
C10-H23	1.089
C10-H24	1.092
C11-H25	1.092
C11-H26	1.096

angle	value (degrees)
C1-C2-O3	121.9
C1-C2-C4	116.1
O3-C2-C4	122.1
C2-C4-C5	114.5
C4-C5-C6	111.4
C4-C5-C11	110.8
C6-C5-C11	110.0
C5-C6-C7	111.7
C6-C7-C8	109.8
C7-C8-Br9	110.0
C7-C8-C10	111.9
Br9-C8-C10	109.8
C8-C10-C11	109.8
C10-C11-C5	111.8

CC(=O)C[C@@H]1CC[C@H](C(C)=O)CC1:

bond	length (Å)
C1-C2	1.507
C2=O3	1.212
C2-C4	1.514
C4-C5	1.519
C5-C6	1.528
C6-C7	1.524
C7-C8	1.534
C8-C9	1.521
C9-C10	1.510
C9=O11	1.213
C8-C12	1.526
C12-C13	1.526
C13-C5	1.527
C1-H14	1.090
C1-H15	1.085
C1-H16	1.091
C4-H17	1.095
C4-H18	1.096
C5-H19	1.094
C6-H20	1.097
C6-H21	1.090
C7-H22	1.093
C7-H23	1.090
C8-H24	1.097
C10-H25	1.091
C10-H26	1.086
C10-H27	1.089
C12-H28	1.093
C12-H29	1.089
C13-H30	1.092
C13-H31	1.093

angle	value (degrees)
C1-C2-O3	121.7
C1-C2-C4	116.1
O3-C2-C4	122.2
C2-C4-C5	114.8
C4-C5-C6	111.4
C4-C5-C13	110.7
C6-C5-C13	110.0
C5-C6-C7	111.0
C6-C7-C8	111.4
C7-C8-C9	112.0
C7-C8-C12	110.6
C9-C8-C12	112.3
C8-C9-C10	117.1
C8-C9-O11	122.2

CC(=O)C[C@@H]1CC[C@H](C2CC2)CC1:

bond	length (Å)
C1-C2	1.508
C2=O3	1.212
C2-C4	1.515
C4-C5	1.519
C5-C6	1.528
C6-C7	1.526
C7-C8	1.531
C8-C9	1.511
C9-C10	1.501
C10-C11	1.507
C8-C12	1.531
C12-C13	1.526
C13-C5	1.527
C11-C9	1.501
C1-H14	1.090
C1-H15	1.085
C1-H16	1.091
C4-H17	1.096
C4-H18	1.095
C5-H19	1.095
C6-H20	1.096
C6-H21	1.090
C7-H22	1.092
C7-H23	1.094
C8-H24	1.095
C9-H25	1.082
C10-H26	1.081
C10-H27	1.079
C11-H28	1.079
C11-H29	1.081
C12-H30	1.094
C12-H31	1.092
C13-H32	1.093
C13-H33	1.095

angle	value (degrees)
C1-C2-O3	121.6
C1-C2-C4	116.1
O3-C2-C4	122.2
C2-C4-C5	114.7
C4-C5-C6	111.5
C4-C5-C13	111.0
C6-C5-C13	110.1
C5-C6-C7	111.4
C6-C7-C8	112.3
C7-C8-C9	112.0
C7-C8-C12	110.1
C9-C8-C12	112.0
C8-C9-C10	118.7
C8-C9-C11	118.8

CC(=O)C[C@@H]1CC[C@@H](C2CC2)CC1:

bond	length (Å)
C1-C2	1.508
C2=O3	1.211
C2-C4	1.514
C4-C5	1.520
C5-C6	1.527
C6-C7	1.524
C7-C8	1.527
C8-C9	1.506
C9-C10	1.501
C10-C11	1.507
C8-C12	1.527
C12-C13	1.524
C13-C5	1.527
C11-C9	1.501
C1-H14	1.090
C1-H15	1.091
C1-H16	1.085
C4-H17	1.095
C4-H18	1.096
C5-H19	1.094
C6-H20	1.093
C6-H21	1.096
C7-H22	1.095
C7-H23	1.092
C8-H24	1.099
C9-H25	1.084
C10-H26	1.079
C10-H27	1.081
C11-H28	1.079
C11-H29	1.081
C12-H30	1.095
C12-H31	1.092
C13-H32	1.097
C13-H33	1.090

angle	value (degrees)
C1-C2-O3	121.7
C1-C2-C4	116.0
O3-C2-C4	122.3
C2-C4-C5	114.9
C4-C5-C6	110.8
C4-C5-C13	111.4
C6-C5-C13	110.1
C5-C6-C7	111.7
C6-C7-C8	111.8
C7-C8-C9	111.5
C7-C8-C12	110.1
C9-C8-C12	111.6
C8-C9-C10	119.6
C8-C9-C11	119.5

CC(=O)C[C@@H]1CC[C@@H](CC#N)CC1:

bond	length (Å)
C1-C2	1.507
C2=O3	1.211
C2-C4	1.515
C4-C5	1.519
C5-C6	1.527
C6-C7	1.524
C7-C8	1.525
C8-C9	1.531
C9-C10	1.463
C10#N11	1.156
C8-C12	1.525
C12-C13	1.524
C13-C5	1.526
C1-H14	1.091
C1-H15	1.085
C1-H16	1.090
C4-H17	1.096
C4-H18	1.095
C5-H19	1.094
C6-H20	1.090
C6-H21	1.096
C7-H22	1.095
C7-H23	1.092
C8-H24	1.095
C9-H25	1.092
C9-H26	1.090
C12-H27	1.091
C12-H28	1.096
C13-H29	1.096
C13-H30	1.092

angle	value (degrees)
C1-C2-O3	121.8
C1-C2-C4	116.0
O3-C2-C4	122.2
C2-C4-C5	114.8
C4-C5-C6	111.6
C4-C5-C13	110.8
C6-C5-C13	110.0
C5-C6-C7	111.5
C6-C7-C8	111.5
C7-C8-C9	109.9
C7-C8-C12	110.4
C9-C8-C12	111.6
C8-C9-C10	112.4
C9-C10-N11	178.5

CC(=O)C[C@@H]1CC[C@H](CCl)CC1:

bond	length (Å)
C1-C2	1.507
C2=O3	1.211
C2-C4	1.515
C4-C5	1.519
C5-C6	1.527
C6-C7	1.526
C7-C8	1.529
C8-C9	1.520
C9-Cl10	1.791
C8-C11	1.533
C11-C12	1.527
C12-C5	1.527
C1-H13	1.085
C1-H14	1.090
C1-H15	1.090
C4-H16	1.096
C4-H17	1.095
C5-H18	1.095
C6-H19	1.095
C6-H20	1.092
C7-H21	1.093
C7-H22	1.090
C8-H23	1.093
C9-H24	1.086
C9-H25	1.087
C11-H26	1.093
C11-H27	1.092
C12-H28	1.090
C12-H29	1.096

angle	value (degrees)
C1-C2-O3	121.7
C1-C2-C4	116.2
O3-C2-C4	122.2
C2-C4-C5	114.7
C4-C5-C6	111.1
C4-C5-C12	111.6
C6-C5-C12	110.1
C5-C6-C7	111.6
C6-C7-C8	112.5
C7-C8-C9	113.1
C7-C8-C11	110.0
C9-C8-C11	109.7
C8-C9-Cl10	112.1
C8-C11-C12	112.8